# Stick-man of single atoms of S and Zn, Zn4S15, computed

Start (Å):
S (2.34, -0.11, -0.03); S (1.01, 1.95, 0.03); S (-1.12, 1.91, 0.05); S (-2.21, -0.04, -0.08); Zn (-1.01, -1.89, -0.01); Zn (1.13, -1.90, -0.04); S (0.07, -4.48, 0.08); S (0.13, -6.60, 0.06); S (-0.03, -8.84, 0.07); S (-5.23, -3.64, -0.11); Zn (-3.05, -4.00, -0.11); S (3.15, -3.77, 0.08); Zn (5.20, -3.47, 0.05); S (-3.67, -14.65, -0.02); S (-2.62, -13.03, -0.01); S (-1.62, -11.49, -0.02); S (1.46, -11.41, -0.00); S (2.56, -13.04, -0.02); S (3.76, -14.75, 0.01)

Relaxed: Zn4S11 and 2 S2
Energy released: 17.0 eV, ±2%